## Electron affinities of radicals (computed, isolated molecules, 298.15 K, ±2 kJ/mol)

| radical | anion | electron affinity (kJ/mol) |
| --- | --- | --- |
| C#Cc1cccc(C(=O)OCC[NH])c1 | C#Cc1cccc(C(=O)OCC[NH-])c1 | 110.4 |
| CN(CS)C(=O)[CH]O | CN(CS)C(=O)[CH-]O | 138.5 |
| N#CN1CCC([NH])CC1=O | N#CN1CCC([NH-])CC1=O | 178.0 |
| [CH2]C(=O)NC(Cl)c1ccncc1 | [CH2-]C(=O)NC(Cl)c1ccncc1 | 224.3 |
| N#CN1CCC(N)[CH]C1=O | N#CN1CCC(N)[CH-]C1=O | 233.6 |
| CN(C[S])C(=O)CO | CN(C[S-])C(=O)CO | 267.9 |
| [C]#Cc1cccc(C(=O)OCCN)c1 | [C-]#Cc1cccc(C(=O)OCCN)c1 | 329.6 |